# Calculated reaction energies (isolated molecules, 298.15 K, ±2 to 4 kJ/mol)

| reaction | type | heat of reaction (kJ/mol) | Gibbs energy of reaction (kJ/mol) |
| --- | --- | --- | --- |
| CS(=O)(=O)c1ccc(CO)[nH]1 + chlorine, ClCl → O=S(=O)(CCl)c1ccc(CO)[nH]1 + hydrogen chloride, Cl | chlorination of a saturated carbon | -98.8 | -96.0 |
| CS(=O)(=O)c1ccc(CO)[nH]1 + chlorine, ClCl → CS(=O)(=O)c1cc(Cl)c(CO)[nH]1 + hydrogen chloride, Cl | chlorination of the aromatic ring | -111.5 | -110.6 |
| CS(=O)(=O)c1ccc(CO)[nH]1 + chlorine, ClCl → CS(=O)(=O)c1ccc(C(O)Cl)[nH]1 + hydrogen chloride, Cl | chlorination of a saturated carbon | -133.1 | -128.7 |
| CS(=O)(=O)c1ccc(CO)[nH]1 + nitric acid, O[N+](=O)[O-] → CS(=O)(=O)c1[nH]c(CO)cc1[N+](=O)[O-] + water, O | nitration of the aromatic ring with nitric acid | -111.7 | -103.7 |
| c1ccc(-c2cc[nH]n2)cc1 + chlorine, ClCl → Clc1ccccc1-c1cc[nH]n1 + hydrogen chloride, Cl | chlorination of the aromatic ring | -115.1 | -112.3 |
| c1ccc(-c2cc[nH]n2)cc1 + nitric acid, O[N+](=O)[O-] → O=[N+]([O-])c1ccccc1-c1cc[nH]n1 + water, O | nitration of the aromatic ring with nitric acid | -107.6 | -101.9 |
| c1ccc(-c2cc[nH]n2)cc1 + chlorine, ClCl → Clc1cc(-c2ccccc2)n[nH]1 + hydrogen chloride, Cl | chlorination of the aromatic ring | -109.8 | -108.0 |
| c1ccc(-c2cc[nH]n2)cc1 + nitric acid, O[N+](=O)[O-] → O=[N+]([O-])c1c[nH]nc1-c1ccccc1 + water, O | nitration of the aromatic ring with nitric acid | -103.4 | -96.8 |
| CC(C)(C)C=NOC(=O)CCN + methane, C → CC(C)(C)C=NOC=O + CCCN | exchange of groups with methane | 40.1 | 27.8 |
| CC(C)(C)C=NOC(=O)CCN + hydrogen, [H][H] → CC(C)(C)CNOC(=O)CCN | hydrogenation of the C=N bond | -76.3 | -38.5 |
| CC(C)(C)C=NOC(=O)CCN + methane, C → C=NOC(=O)CCN + neopentane, CC(C)(C)C | exchange of groups with methane | 30.2 | 27.2 |
| CC(C)(C)C=NOC(=O)CCN + chlorine, ClCl → CC(C)(C)C=NOC(=O)C(Cl)CN + hydrogen chloride, Cl | chlorination of a saturated carbon | -111.1 | -109.2 |
| 2-cyanothiophene, N#Cc1cccs1 + nitric acid, O[N+](=O)[O-] → N#Cc1sccc1[N+](=O)[O-] + water, O | nitration of the aromatic ring with nitric acid | -96.8 | -91.4 |
| 2-cyanothiophene, N#Cc1cccs1 + chlorine, ClCl → N#Cc1cc(Cl)cs1 + hydrogen chloride, Cl | chlorination of the aromatic ring | -109.7 | -108.1 |
| 2-cyanothiophene, N#Cc1cccs1 + water, O → 2-carbamoylthiophene, NC(=O)c1cccs1 | addition of water to the C≡N bond | -79.4 | -32.9 |
| 2-cyanothiophene, N#Cc1cccs1 + chlorine, ClCl → N#Cc1ccc(Cl)s1 + hydrogen chloride, Cl | chlorination of the aromatic ring | -102.2 | -100.7 |
| CC(C#N)CCCl + chlorine, ClCl → CC(Cl)(C#N)CCCl + hydrogen chloride, Cl | chlorination of a saturated carbon | -105.7 | -103.4 |
| CC(C#N)CCCl + water, O → CC(C#N)CCO + hydrogen chloride, Cl | exchange of chlorine for hydroxyl | 23.1 | 24.3 |
| CC(C#N)CCCl + water, O → CC(CCCl)C(N)=O | addition of water to the C≡N bond | -76.4 | -28.6 |
| CC(C#N)CCCl + methane, C → CCC#N + CCCCl | exchange of groups with methane | 16.0 | 6.7 |
| COc1ccc(CC(=O)C=C(O)N(C)C)cc1 + nitric acid, O[N+](=O)[O-] → COc1ccc(CC(=O)C=C(O)N(C)C)c([N+](=O)[O-])c1 + water, O | nitration of the aromatic ring with nitric acid | -119.2 | -111.0 |
| COc1ccc(CC(=O)C=C(O)N(C)C)cc1 + water, O → COc1ccc(CC(O)(O)C=C(O)N(C)C)cc1 | hydration of the carbonyl group | 46.5 | 98.7 |
| COc1ccc(CC(=O)C=C(O)N(C)C)cc1 + water, O → COc1ccc(CC(=O)C(O)C(O)N(C)C)cc1 | addition of water to the C=C bond | 61.8 | 113.6 |